A distorted molecule: computed positions (nm) and forces (kJ/mol/nm, ±9); atoms in the order of the SMILES, hydrogens last

CC(C)(C)/C=C/c1ccc(Cl)cc1

Energy above the relaxed shape: 682.2 kJ/mol

| atom | x (nm) | y (nm) | z (nm) | Fx (kJ/mol/nm) | Fy (kJ/mol/nm) | Fz (kJ/mol/nm) |
| --- | --- | --- | --- | --- | --- | --- |
| C1 | -0.2072 | -0.0961 | -0.2109 | 2491 | -1769 | -2936 |
| C2 | -0.1022 | 0.0217 | -0.1873 | 788 | -2936 | -3105 |
| C3 | -0.1699 | 0.1461 | -0.2146 | 2887 | 4413 | -399 |
| C4 | 0.0329 | -0.0012 | -0.2986 | -2491 | 5198 | 628 |
| C5 | -0.0662 | 0.0062 | -0.0488 | 5353 | 531 | 2003 |
| C6 | 0.0685 | -0.0068 | -0.0030 | -16229 | -262 | 9378 |
| C7 | 0.1043 | -0.0157 | 0.1419 | -6961 | -824 | -3789 |
| C8 | 0.2285 | 0.0034 | 0.1595 | 1921 | -444 | 10274 |
| C9 | 0.2722 | -0.0127 | 0.2984 | 2207 | 2567 | 1534 |
| C10 | 0.1807 | -0.0250 | 0.4076 | 6592 | 781 | 13 |
| Cl11 | 0.2547 | -0.0181 | 0.5743 | -1137 | -125 | -1518 |
| C12 | 0.0558 | -0.0371 | 0.3760 | -7493 | -1162 | 1551 |
| C13 | 0.0125 | -0.0414 | 0.2451 | -3187 | -97 | -1076 |
| H14 | -0.1360 | -0.1992 | -0.1976 | -2409 | 2417 | -264 |
| H15 | -0.2455 | -0.0928 | -0.3286 | 773 | -170 | 3028 |
| H16 | -0.2906 | -0.0907 | -0.1403 | 205 | -189 | -206 |
| H17 | -0.2513 | 0.1714 | -0.1568 | -1654 | 111 | 1801 |
| H18 | -0.2045 | 0.1643 | -0.3115 | -391 | -510 | -1856 |
| H19 | -0.0954 | 0.2397 | -0.2038 | -1294 | -1843 | 124 |
| H20 | 0.1152 | 0.0844 | -0.2792 | -1719 | -2183 | -213 |
| H21 | -0.0048 | 0.0153 | -0.4052 | 298 | -233 | 1475 |
| H22 | 0.0614 | -0.0977 | -0.2866 | 1340 | -2582 | 384 |
| H23 | -0.1379 | 0.0328 | 0.0255 | -710 | -308 | 358 |
| H24 | 0.1357 | -0.0048 | -0.0554 | 12049 | 66 | -9935 |
| H25 | 0.3050 | -0.0050 | 0.1061 | 5367 | 190 | -5430 |
| H26 | 0.3827 | 0.0272 | 0.3346 | -2594 | -1540 | -1275 |
| H27 | -0.0312 | -0.0479 | 0.4537 | 1964 | 137 | -1177 |
| H28 | -0.1131 | -0.0640 | 0.2218 | 4035 | 766 | 631 |